**Bond dissociation enthalpies, calculated (gas phase, 298.15 K, ±0.5 kcal/mol)**

CCN1CCSC1C:

| bond | radicals formed | bond dissociation enthalpy (kcal/mol) |
| --- | --- | --- |
| C-C | methyl radical ([CH3]) + [CH2]N1CCSC1C | 81.8 |
| C-N | ethyl radical ([CH2]C) + CC1[N]CCS1 | 76.6 |
| C-C | CCN1[CH]SCC1 + methyl radical ([CH3]) | 79.2 |
| C-H | [CH2]CN1CCSC1C + hydrogen atom ([H]) | 100.0 |
| C-H | C[CH]N1CCSC1C + hydrogen atom ([H]) | 92.1 |
| C-H | CCN1[CH]CSC1C + hydrogen atom ([H]) | 92.4 |
| C-H | CCN1C[CH]SC1C + hydrogen atom ([H]) | 91.6 |
| C-H | CCN1CCS[C]1C + hydrogen atom ([H]) | 87.9 |
| C-H | [CH2]C1SCCN1CC + hydrogen atom ([H]) | 100.0 |

CCNCc1cocn1:

| bond | radicals formed | bond dissociation enthalpy (kcal/mol) |
| --- | --- | --- |
| C-C | methyl radical ([CH3]) + [CH2]NCc1cocn1 | 82.9 |
| C-N | ethyl radical ([CH2]C) + [NH]Cc1cocn1 | 83.3 |
| C-N | CC[NH] + [CH2]c1cocn1 | 71.8 |
| C-C | [CH2]NCC + [c]1cocn1 | 103.4 |
| C-H | [CH2]CNCc1cocn1 + hydrogen atom ([H]) | 101.7 |
| C-H | C[CH]NCc1cocn1 + hydrogen atom ([H]) | 92.2 |
| N-H | CC[N]Cc1cocn1 + hydrogen atom ([H]) | 96.1 |
| C-H | CCN[CH]c1cocn1 + hydrogen atom ([H]) | 81.3 |
| C-H | CCNCc1[c]ocn1 + hydrogen atom ([H]) | 121.5 |
| C-H | CCNCc1co[c]n1 + hydrogen atom ([H]) | 118.6 |

CCNNc1ccsn1:

| bond | radicals formed | bond dissociation enthalpy (kcal/mol) |
| --- | --- | --- |
| C-C | methyl radical ([CH3]) + [CH2]NNc1ccsn1 | 84.9 |
| C-N | ethyl radical ([CH2]C) + [NH]Nc1ccsn1 | 65.8 |
| N-N | CC[NH] + [NH]c1ccsn1 | 55.3 |
| C-N | CCN[NH] + [c]1ccsn1 | 85.1 |
| C-H | [CH2]CNNc1ccsn1 + hydrogen atom ([H]) | 101.8 |
| C-H | C[CH]NNc1ccsn1 + hydrogen atom ([H]) | 94.6 |
| N-H | CC[N]Nc1ccsn1 + hydrogen atom ([H]) | 79.4 |
| N-H | CCN[N]c1ccsn1 + hydrogen atom ([H]) | 72.4 |
| C-H | CCNNc1[c]csn1 + hydrogen atom ([H]) | 116.5 |
| C-H | CCNNc1c[c]sn1 + hydrogen atom ([H]) | 116.5 |

CCNNc1nnns1:

| bond | radicals formed | bond dissociation enthalpy (kcal/mol) |
| --- | --- | --- |
| C-C | methyl radical ([CH3]) + [CH2]NNc1nnns1 | 85.6 |
| C-N | ethyl radical ([CH2]C) + [NH]Nc1nnns1 | 68.2 |
| N-N | CC[NH] + [NH]c1nnns1 | 60.4 |
| C-N | CCN[NH] + [c]1nnns1 | 91.1 |
| C-H | [CH2]CNNc1nnns1 + hydrogen atom ([H]) | 102.2 |
| C-H | C[CH]NNc1nnns1 + hydrogen atom ([H]) | 94.0 |
| N-H | CC[N]Nc1nnns1 + hydrogen atom ([H]) | 80.3 |
| N-H | CCN[N]c1nnns1 + hydrogen atom ([H]) | 74.1 |

CCNc1c[nH]cn1:

| bond | radicals formed | bond dissociation enthalpy (kcal/mol) |
| --- | --- | --- |
| C-C | methyl radical ([CH3]) + [CH2]Nc1c[nH]cn1 | 81.3 |
| C-N | ethyl radical ([CH2]C) + [NH]c1c[nH]cn1 | 69.5 |
| C-N | CC[NH] + [c]1c[nH]cn1 | 105.4 |
| C-H | [CH2]CNc1c[nH]cn1 + hydrogen atom ([H]) | 101.9 |
| C-H | C[CH]Nc1c[nH]cn1 + hydrogen atom ([H]) | 91.0 |
| N-H | CC[N]c1c[nH]cn1 + hydrogen atom ([H]) | 85.3 |
| C-H | CCNc1[c][nH]cn1 + hydrogen atom ([H]) | 110.7 |
| N-H | CCNC1=C[N]C=N1 + hydrogen atom ([H]) | 80.3 |
| C-H | CCNc1c[nH][c]n1 + hydrogen atom ([H]) | 117.0 |

CCNc1cccnc1:

| bond | radicals formed | bond dissociation enthalpy (kcal/mol) |
| --- | --- | --- |
| C-C | methyl radical ([CH3]) + [CH2]Nc1cccnc1 | 81.3 |
| C-N | ethyl radical ([CH2]C) + [NH]c1cccnc1 | 73.3 |
| C-N | CC[NH] + [c]1cccnc1 | 100.7 |
| C-H | [CH2]CNc1cccnc1 + hydrogen atom ([H]) | 102.1 |
| C-H | C[CH]Nc1cccnc1 + hydrogen atom ([H]) | 90.8 |
| N-H | CC[N]c1cccnc1 + hydrogen atom ([H]) | 88.6 |
| C-H | CCNc1[c]ccnc1 + hydrogen atom ([H]) | 112.1 |
| C-H | CCNc1c[c]cnc1 + hydrogen atom ([H]) | 112.6 |
| C-H | CCNc1cc[c]nc1 + hydrogen atom ([H]) | 108.4 |
| C-H | CCNc1[c]nccc1 + hydrogen atom ([H]) | 105.8 |

CCNc1ncco1:

| bond | radicals formed | bond dissociation enthalpy (kcal/mol) |
| --- | --- | --- |
| C-C | methyl radical ([CH3]) + [CH2]Nc1ncco1 | 83.7 |
| C-N | ethyl radical ([CH2]C) + [NH]c1ncco1 | 71.5 |
| C-N | CC[NH] + [c]1ncco1 | 112.4 |
| C-H | [CH2]CNc1ncco1 + hydrogen atom ([H]) | 102.2 |
| C-H | C[CH]Nc1ncco1 + hydrogen atom ([H]) | 93.1 |
| N-H | CC[N]c1ncco1 + hydrogen atom ([H]) | 87.4 |
| C-H | CCNc1n[c]co1 + hydrogen atom ([H]) | 118.6 |
| C-H | CCNc1nc[c]o1 + hydrogen atom ([H]) | 121.8 |

CCOC(=O)C1(N)CN1:

| bond | radicals formed | bond dissociation enthalpy (kcal/mol) |
| --- | --- | --- |
| C-C | methyl radical ([CH3]) + [CH2]OC(=O)C1(N)CN1 | 90.8 |
| C-O | ethyl radical ([CH2]C) + NC1(C([O])=O)CN1 | 89.8 |
| C-O | CC[O] + NC1([C]=O)CN1 | 101.0 |
| C-C | CCO[C]=O + N[C]1CN1 | 94.4 |
| C-N | CCOC(=O)[C]1CN1 + amino radical ([NH2]) | 93.4 |
| C-H | [CH2]COC(=O)C1(N)CN1 + hydrogen atom ([H]) | 103.0 |
| C-H | C[CH]OC(=O)C1(N)CN1 + hydrogen atom ([H]) | 98.1 |
| N-H | CCOC(=O)C1([NH])CN1 + hydrogen atom ([H]) | 98.8 |
| C-H | CCOC(=O)C1(N)[CH]N1 + hydrogen atom ([H]) | 106.6 |
| N-H | CCOC(=O)C1(N)C[N]1 + hydrogen atom ([H]) | 96.4 |